Conformers, calculated (gas phase, atoms numbered as in the SMILES, hydrogens last, ±0.4 kJ/mol)

CC(=O)CCC(=S)CN

| conformer | shape | relative energy (kJ/mol) |
| --- | --- | --- |
| 1 | C1-C2-C4-C5 -162°; C2-C4-C5-C6 67°; C4-C5-C6-S7 28°; C5-C6-C8-N9 85°; C6-C8-N9-H19 64° | 0.0 |
| 2 | C1-C2-C4-C5 -175°; C2-C4-C5-C6 64°; C4-C5-C6-S7 39°; C5-C6-C8-N9 -50°; C6-C8-N9-H19 163° | 4.0 |
| 3 | C1-C2-C4-C5 173°; C2-C4-C5-C6 -65°; C4-C5-C6-S7 -40°; C5-C6-C8-N9 59°; C6-C8-N9-H19 -63° | 5.9 |
| 4 | C1-C2-C4-C5 -162°; C2-C4-C5-C6 80°; C4-C5-C6-S7 113°; C5-C6-C8-N9 84°; C6-C8-N9-H19 72° | 6.7 |
| 5 | C1-C2-C4-C5 -174°; C2-C4-C5-C6 -176°; C4-C5-C6-S7 -91°; C5-C6-C8-N9 78°; C6-C8-N9-H19 57° | 12.7 |

CC(=O)CCC(=S)c1ccc(C)cc1

| conformer | shape | relative energy (kJ/mol) |
| --- | --- | --- |
| 1 | C1-C2-C4-C5 167°; C2-C4-C5-C6 -68°; C4-C5-C6-S7 -40°; C5-C6-C8-C9 141° | 0.0 |
| 2 | C1-C2-C4-C5 168°; C2-C4-C5-C6 174°; C4-C5-C6-S7 102°; C5-C6-C8-C9 169° | 2.6 |
| 3 | C1-C2-C4-C5 -174°; C2-C4-C5-C6 -175°; C4-C5-C6-S7 -105°; C5-C6-C8-C9 14° | 2.8 |
| 4 | C1-C2-C4-C5 -175°; C2-C4-C5-C6 -173°; C4-C5-C6-S7 -105°; C5-C6-C8-C9 14° | 3.1 |
| 5 | C1-C2-C4-C5 -143°; C2-C4-C5-C6 95°; C4-C5-C6-S7 111°; C5-C6-C8-C9 148° | 6.5 |

CC(=O)CCC(=S)c1ccccc1

| conformer | shape | relative energy (kJ/mol) |
| --- | --- | --- |
| 1 | C1-C2-C4-C5 -165°; C2-C4-C5-C6 67°; C4-C5-C6-S7 38°; C5-C6-C8-C9 42° | 0.0 |
| 2 | C1-C2-C4-C5 -166°; C2-C4-C5-C6 -171°; C4-C5-C6-S7 -104°; C5-C6-C8-C9 -167° | 3.4 |
| 3 | C1-C2-C4-C5 -170°; C2-C4-C5-C6 -175°; C4-C5-C6-S7 -104°; C5-C6-C8-C9 15° | 3.5 |
| 4 | C1-C2-C4-C5 96°; C2-C4-C5-C6 176°; C4-C5-C6-S7 94°; C5-C6-C8-C9 3° | 7.4 |

CC(=O)NC(=S)CC1CC1

| conformer | shape | relative energy (kJ/mol) |
| --- | --- | --- |
| 1 | C1-C2-N4-C5 177°; C2-N4-C5-S6 -175°; N4-C5-C7-C8 75°; C5-C7-C8-C9 77° | 0.0 |
| 2 | C1-C2-N4-C5 -177°; C2-N4-C5-S6 174°; N4-C5-C7-C8 -73°; C5-C7-C8-C9 -73° | 0.1 |
| 3 | C1-C2-N4-C5 0°; C2-N4-C5-S6 1°; N4-C5-C7-C8 -34°; C5-C7-C8-C9 89° | 4.5 |
| 4 | C1-C2-N4-C5 -1°; C2-N4-C5-S6 1°; N4-C5-C7-C8 78°; C5-C7-C8-C9 79° | 7.6 |

CC(=O)NC(=S)CS

| conformer | shape | relative energy (kJ/mol) |
| --- | --- | --- |
| 1 | C1-C2-N4-C5 -177°; C2-N4-C5-S6 -177°; N4-C5-C7-S8 73°; C5-C7-S8-H15 70° | 0.0 |
| 2 | C1-C2-N4-C5 178°; C2-N4-C5-S6 -175°; N4-C5-C7-S8 76°; C5-C7-S8-H15 -87° | 0.3 |
| 3 | C1-C2-N4-C5 -3°; C2-N4-C5-S6 -1°; N4-C5-C7-S8 30°; C5-C7-S8-H15 67° | 5.8 |

CC(=O)NC(=S)Cc1ccco1

| conformer | shape | relative energy (kJ/mol) |
| --- | --- | --- |
| 1 | C1-C2-N4-C5 180°; C2-N4-C5-S6 169°; N4-C5-C7-C8 -72°; C5-C7-C8-C9 108° | 0.0 |
| 2 | C1-C2-N4-C5 1°; C2-N4-C5-S6 2°; N4-C5-C7-C8 52°; C5-C7-C8-C9 98° | 1.3 |
| 3 | C1-C2-N4-C5 -1°; C2-N4-C5-S6 1°; N4-C5-C7-C8 55°; C5-C7-C8-C9 100° | 1.3 |
| 4 | C1-C2-N4-C5 178°; C2-N4-C5-S6 177°; N4-C5-C7-C8 -71°; C5-C7-C8-C9 -26° | 2.6 |
| 5 | C1-C2-N4-C5 -178°; C2-N4-C5-S6 -171°; N4-C5-C7-C8 84°; C5-C7-C8-C9 115° | 5.3 |